Calculated conformers (gas phase, atoms numbered as in the SMILES, hydrogens last, ±0.4 kJ/mol)

CC(=O)[C@@]1(C#N)CCO[C@H]2[C@@H](Br)CCC[C@@]21C(C)=O

| conformer | shape | relative energy (kJ/mol) |
| --- | --- | --- |
| 1 | C1-C2-C4-C5 48°; C15-C16-C17-C18 169°; C2 on C4 equatorial; C5 on C4 axial; C11 on C10 equatorial; C15 on C16 equatorial; C17 on C16 axial; O9 on C10 equatorial; Br12 on C11 axial; C17 on C16 axial; C4 on C16 equatorial | 0.00 |
| 2 | C1-C2-C4-C5 -60°; C15-C16-C17-C18 2°; C2 on C4 equatorial; C5 on C4 axial; C11 on C10 equatorial; C15 on C16 equatorial; C17 on C16 axial; O9 on C10 equatorial; Br12 on C11 axial; C17 on C16 axial; C4 on C16 equatorial | 6.82 |
| 3 | C1-C2-C4-C5 -144°; C15-C16-C17-C18 163°; C2 on C4 equatorial; C5 on C4 axial; C11 on C10 equatorial; C15 on C16 equatorial; C17 on C16 axial; O9 on C10 equatorial; Br12 on C11 axial; C17 on C16 axial; C4 on C16 equatorial | 14.72 |
| 4 | C1-C2-C4-C5 16°; C15-C16-C17-C18 -14°; C2 on C4 equatorial; C5 on C4 axial; C11 on C10 equatorial; C15 on C16 equatorial; C17 on C16 axial; O9 on C10 equatorial; Br12 on C11 axial; C17 on C16 axial; C4 on C16 equatorial | 17.20 |

CC(=O)[C@@]1(C#N)CCO[C@H]2[C@H](Br)CCC[C@@]21C(C)=O

| conformer | shape | relative energy (kJ/mol) |
| --- | --- | --- |
| 1 | C1-C2-C4-C5 20°; C15-C16-C17-C18 159°; C2 on C4 equatorial; C5 on C4 axial; C11 on C10 equatorial; C15 on C16 equatorial; C17 on C16 axial; O9 on C10 equatorial; Br12 on C11 equatorial; C17 on C16 axial; C4 on C16 equatorial | 0.00 |
| 2 | C1-C2-C4-C5 50°; C15-C16-C17-C18 124°; C2 on C4 equatorial; C5 on C4 axial; C11 on C10 equatorial; C15 on C16 equatorial; C17 on C16 axial; O9 on C10 equatorial; Br12 on C11 equatorial; C17 on C16 axial; C4 on C16 equatorial | 0.38 |
| 3 | C1-C2-C4-C5 43°; C15-C16-C17-C18 151°; C2 on C4 equatorial; C5 on C4 axial; C11 on C10 equatorial; C15 on C16 equatorial; C17 on C16 axial; O9 on C10 equatorial; Br12 on C11 equatorial; C17 on C16 axial; C4 on C16 equatorial | 0.54 |
| 4 | C1-C2-C4-C5 -120°; C15-C16-C17-C18 99°; C2 on C4 equatorial; C5 on C4 axial; C11 on C10 equatorial; C15 on C16 equatorial; C17 on C16 axial; O9 on C10 equatorial; Br12 on C11 equatorial; C17 on C16 axial; C4 on C16 equatorial | 5.09 |

CC(=O)[C@@]12CCC[C@@H](Br)[C@@H]1OCC[C@]2(C#N)C(C)=O

| conformer | shape | relative energy (kJ/mol) |
| --- | --- | --- |
| 1 | C1-C2-C4-C5 -168°; C13-C14-C17-C18 145°; C2 on C4 axial; C14 on C4 equatorial; Br9 on C8 axial; O11 on C10 axial; C2 on C4 equatorial; C5 on C4 axial; C8 on C10 equatorial; C15 on C14 axial; C17 on C14 equatorial | 0.00 |
| 2 | C1-C2-C4-C5 17°; C13-C14-C17-C18 139°; C2 on C4 axial; C14 on C4 equatorial; Br9 on C8 axial; O11 on C10 axial; C2 on C4 equatorial; C5 on C4 axial; C8 on C10 equatorial; C15 on C14 axial; C17 on C14 equatorial | 8.82 |
| 3 | C1-C2-C4-C5 -173°; C13-C14-C17-C18 -21°; C2 on C4 axial; C14 on C4 equatorial; Br9 on C8 axial; O11 on C10 axial; C2 on C4 equatorial; C5 on C4 axial; C8 on C10 equatorial; C15 on C14 axial; C17 on C14 equatorial | 10.30 |
| 4 | C1-C2-C4-C5 3°; C13-C14-C17-C18 41°; C2 on C4 axial; C14 on C4 equatorial; Br9 on C8 axial; O11 on C10 axial; C2 on C4 equatorial; C5 on C4 axial; C8 on C10 equatorial; C15 on C14 axial; C17 on C14 equatorial | 12.20 |

O=C(Nc1cnoc1)[C@@H]1CNCS1

| conformer | shape | relative energy (kJ/mol) |
| --- | --- | --- |
| 1 | O1-C2-N3-C4 0°; C2-N3-C4-C5 -179°; O1-C2-C9-C10 -74° | 0.00 |
| 2 | O1-C2-N3-C4 5°; C2-N3-C4-C5 176°; O1-C2-C9-C10 17° | 0.67 |
| 3 | O1-C2-N3-C4 6°; C2-N3-C4-C5 -8°; O1-C2-C9-C10 16° | 6.54 |
| 4 | O1-C2-N3-C4 -3°; C2-N3-C4-C5 -179°; O1-C2-C9-C10 -137°; hydrogen bond N3-H···N11 2.09 Å | 7.90 |